Isomers, computed (gas phase, 298.15 K, machine-learned potential, ±0.4 kcal/mol)

**C5H12FNO2**

isomer                     ΔH relative to the lowest isomer listed (kcal/mol)
NC[C@@H](O)[C@@H](O)CCF    0.0
CN(C)C[C@@H](O)[C@H](O)F   2.4
CN(C)[C@@H](O)[C@@H](O)CF  9.6

**C8H9NO**

isomer                ΔH relative to the lowest isomer listed (kcal/mol)
NCC(=O)c1ccccc1       0.0
c1cnc2c(c1)OCCC2      2.8
C=Cc1cc(C2CC2)on1     59.7
C#CC[C@@H](CC#CC)N=O  126.0

**C12H11ClN4O4**

isomer                                     ΔH relative to the lowest isomer listed (kcal/mol)
COc1c[nH]c(Oc2cc(Cl)cc(C(=O)N/C=N\O)c2)n1  0.0
COc1c[nH]c(Oc2cc(Cl)cc(C(=O)N/C=N/O)c2)n1  3.7